Bond dissociation enthalpy by substituent (computed, isolated molecules, 298.15 K, machine-learned potential, ±0.4 kcal/mol):

substituent,molecule,product,bond dissociation enthalpy (kcal/mol)
cyclopropyl,BrCCC1CC1,Br[CH]CC1CC1 + [H],99.0
2-oxopropyl,CC(=O)CCCBr,CC(=O)CC[CH]Br + [H],99.2
methoxycarbonyl,COC(=O)CCBr,COC(=O)C[CH]Br + [H],99.3
cyanomethyl,N#CCCCBr,N#CCC[CH]Br + [H],99.4
chloromethyl,ClCCCBr,ClCC[CH]Br + [H],99.4
hydroxymethyl,OCCCBr,OCC[CH]Br + [H],99.5
propynyl,CC#CCCBr,CC#CC[CH]Br + [H],99.8
trifluoromethoxy,FC(F)(F)OCCBr,FC(F)(F)OC[CH]Br + [H],99.8

substituent,molecule,product,bond dissociation enthalpy (kcal/mol)
methyl,CCN(C)C(=O)CBr,CC[N]C(=O)CBr + [CH3],88.6
ethyl,CCCN(C)C(=O)CBr,CCC[N]C(=O)CBr + [CH3],89.4
vinyl,C=CCN(C)C(=O)CBr,C=CC[N]C(=O)CBr + [CH3],90.1
trifluoromethyl,CN(CC(F)(F)F)C(=O)CBr,[CH3] + O=C(CBr)[N]CC(F)(F)F,90.1
hydroxy,CN(CO)C(=O)CBr,[CH3] + O=C(CBr)[N]CO,90.4
methoxy,COCN(C)C(=O)CBr,COC[N]C(=O)CBr + [CH3],90.6
bromo,CN(CBr)C(=O)CBr,[CH3] + O=C(CBr)[N]CBr,92.4
chloro,CN(CCl)C(=O)CBr,[CH3] + O=C(CBr)[N]CCl,93.4